Conformers of NC[C@@H]1CCC[C@@H](C(F)(F)[N+](=O)[O-])C1 (calculated, gas phase, atoms numbered as in the SMILES, hydrogens last, machine-learned potential, ±0.4 kJ/mol):

conformer: shape | relative energy (kJ/mol)
1: H15-N1-C2-C3 66°; N1-C2-C3-C4 -177°; C6-C7-C8-F9 60°; C7-C8-N11-O12 67°; C2 on C3 equatorial; C8 on C7 axial | 0.00
2: H15-N1-C2-C3 173°; N1-C2-C3-C4 -63°; C6-C7-C8-F9 61°; C7-C8-N11-O12 67°; C2 on C3 equatorial; C8 on C7 axial | 1.34
3: H15-N1-C2-C3 60°; N1-C2-C3-C4 -63°; C6-C7-C8-F9 -62°; C7-C8-N11-O12 67°; C2 on C3 equatorial; C8 on C7 axial | 2.54
4: H15-N1-C2-C3 -168°; N1-C2-C3-C4 -62°; C6-C7-C8-F9 64°; C7-C8-N11-O12 111°; C2 on C3 equatorial; C8 on C7 axial | 3.10
5: H15-N1-C2-C3 -63°; N1-C2-C3-C4 -174°; C6-C7-C8-F9 -173°; C7-C8-N11-O12 112°; C2 on C3 equatorial; C8 on C7 axial | 3.13